# Proton affinities (computed, isolated molecules, 298.15 K, from a machine-learned potential, ±2 kJ/mol)

## COc1ccc(C=CC=CN)cc1

ion formed,atom,proton affinity (kJ/mol)
COc1ccc(C=CC=C[NH3+])cc1,N,908
C[OH+]c1ccc(C=CC=CN)cc1,O,814

## O=[N+]([O-])c1cccc(O)c1

ion formed,atom,proton affinity (kJ/mol)
O=[N+]([O-])c1cccc([OH2+])c1,O,698

## CCCSCN

ion formed,atom,proton affinity (kJ/mol)
CCCSC[NH3+],N,902
CCC[SH+]CN,S,860